Isomers, computed (gas phase, 298.15 K, machine-learned potential, ±1.4 kJ/mol):

C4H5BrS:

isomer: enthalpy above the lowest of these (kJ/mol)
C=CC(=S)CBr: 0.0
C#CC[C@@H](S)Br: 71.2
S[C@@H]1[C@@H]2[C@@H](Br)[C@H]12: 119.4
CS[C@@H]1C=C1Br: 162.2

C5H9NO2:

CCC(O)(O)CC#N: 0.0
C=C(O)CNC(C)=O: 1.8
C=CC[C@@](N)(O)C=O: 80.3
C=CCC(=N)OCO: 83.9
COC/N=C/C=C\O: 135.1
C/N=C(/C=O)COC: 164.7